Reaction enthalpies from bond strengths (computed, isolated molecules, 298.15 K, bond dissociation enthalpies in kcal/mol, from a machine-learned potential, ±0.5 kcal/mol)

c1ccc(CSCC2CO2)cc1 + chlorine (ClCl) → hydrogen chloride (Cl) + Clc1ccccc1CSCC1CO1
Broken: H-C in c1ccc(CSCC2CO2)cc1 113.5, Cl-Cl in chlorine (ClCl) 57.8
Formed: H-Cl in hydrogen chloride (Cl) 103.0, C-Cl in Clc1ccccc1CSCC1CO1 96.1
ΔH = 171.3 - 199.1 = -27.8 kcal/mol

CCC#CCNC(C)=O + hydrogen sulfide (S) → CCC#CCS + acetamide (CC(N)=O)
Broken: C-N in CCC#CCNC(C)=O 82.3, S-H in hydrogen sulfide (S) 90.9
Formed: C-S in CCC#CCS 61.4, N-H in acetamide (CC(N)=O) 111.6
ΔH = 173.2 - 173.0 = 0.2 kcal/mol

[N-]=[N+]=NCCF + hydrogen chloride (Cl) → [N-]=[N+]=NCCl + fluoromethane (CF)
Broken: C-C in [N-]=[N+]=NCCF 83.1, Cl-H in hydrogen chloride (Cl) 103.0
Formed: C-Cl in [N-]=[N+]=NCCl 75.1, C-H in fluoromethane (CF) 101.0
ΔH = 186.1 - 176.1 = 10.0 kcal/mol

NC(O)CC=O + hydrogen chloride (Cl) → NC(O)Cl + acetaldehyde (CC=O)
Broken: C-C in NC(O)CC=O 81.9, Cl-H in hydrogen chloride (Cl) 103.0
Formed: C-Cl in NC(O)Cl 84.3, C-H in acetaldehyde (CC=O) 95.3
ΔH = 184.9 - 179.6 = 5.3 kcal/mol

CC(=O)CCC(N)=O + bromine (BrBr) → CC(=O)CBr + NC(=O)CBr
Broken: C-C in CC(=O)CCC(N)=O 82.9, Br-Br in bromine (BrBr) 46.0
Formed: C-Br in CC(=O)CBr 62.5, C-Br in NC(=O)CBr 66.2
ΔH = 128.9 - 128.7 = 0.2 kcal/mol

CN(C)CCO + methane (C) → 1-propanol (CCCO) + dimethylamine (CNC)
Broken: C-N in CN(C)CCO 81.6, C-H in methane (C) 104.7
Formed: C-C in 1-propanol (CCCO) 89.7, N-H in dimethylamine (CNC) 93.8
ΔH = 186.3 - 183.5 = 2.8 kcal/mol